**Reaction thermochemistry, calculated (gas phase, 298.15 K, ±3 kJ/mol)**

| reaction | type | heat of reaction (kJ/mol) | Gibbs energy of reaction (kJ/mol) |
| --- | --- | --- | --- |
| C#CCS(=O)(=O)NCCc1ccccc1 + ClCl (chlorine) -> C#CCS(=O)(=O)NCCc1cccc(Cl)c1 + Cl (hydrogen chloride) | chlorination of the aromatic ring | -120 | -118 |
| c1cnc2c(c1)CCC2 + ClCl (chlorine) -> ClC1Cc2cccnc2C1 + Cl (hydrogen chloride) | chlorination of a saturated carbon | -128 | -125 |
| CC(=O)Oc1cc(CO)nc(C(C)(C)C)n1 -> CC(=O)Oc1cc(C=O)nc(C(C)(C)C)n1 + [H][H] (hydrogen) | loss of hydrogen from the alcohol | 81 | 44 |
| Fc1ccc2cccnc2c1 + O[N+](=O)[O-] (nitric acid) -> O=[N+]([O-])c1cc2cccnc2cc1F + O (water) | nitration of the aromatic ring with nitric acid | -94 | -89 |
| C=CC1CCC(CC)CC1c1ccccc1 + Cl (hydrogen chloride) -> CCC1CCC(CCCl)C(c2ccccc2)C1 | addition of hydrogen chloride to the C=C bond | -64 | -16 |
| COC(=O)CC=CCCO + ClCl (chlorine) -> COC(=O)CC=CC(Cl)CO + Cl (hydrogen chloride) | chlorination of a saturated carbon | -122 | -124 |
| CC(C)c1cc(CN)[nH]n1 + ClCl (chlorine) -> CC(C)(Cl)c1cc(CN)[nH]n1 + Cl (hydrogen chloride) | chlorination of a saturated carbon | -135 | -131 |
| CC(N=O)Oc1ccccc1 + C (methane) -> CC (ethane) + O=NCOc1ccccc1 | exchange of groups with methane | 33 | 29 |
| O=C1CC(S)CN1C(F)(F)F + ClCl (chlorine) -> O=C1CC(S)(Cl)CN1C(F)(F)F + Cl (hydrogen chloride) | chlorination of a saturated carbon | -113 | -110 |
| N#CC1CCC(N)C1 + ClCl (chlorine) -> N#CC1CCC(N)(Cl)C1 + Cl (hydrogen chloride) | chlorination of a saturated carbon | -151 | -147 |
| Clc1ccccc1Cc1ccccc1 + ClCl (chlorine) -> Clc1ccccc1C(Cl)c1ccccc1 + Cl (hydrogen chloride) | chlorination of a saturated carbon | -115 | -111 |
| OCc1cc(C(F)(F)F)ccn1 + O[N+](=O)[O-] (nitric acid) -> O=[N+]([O-])c1c(C(F)(F)F)ccnc1CO + O (water) | nitration of the aromatic ring with nitric acid | -81 | -73 |